Loss of water by substituent (computed, gas phase, 298.15 K, machine-learned potential, ±0.8 kcal/mol):

substituent: molecule | product | reaction enthalpy (kcal/mol)
4-cyanophenyl: N#Cc1ccc(CC(=O)CCO)cc1 | C=CC(=O)Cc1ccc(C#N)cc1 + O | 10.5
benzyl: O=C(CCO)CCc1ccccc1 | C=CC(=O)CCc1ccccc1 + O | 10.5
2-furyl: O=C(CCO)Cc1ccco1 | C=CC(=O)Cc1ccco1 + O | 11.0
oxiranyl: O=C(CCO)CC1CO1 | C=CC(=O)CC1CO1 + O | 10.6
4-methoxyphenyl: COc1ccc(CC(=O)CCO)cc1 | C=CC(=O)Cc1ccc(OC)cc1 + O | 11.0
carboxymethyl: O=C(O)CCC(=O)CCO | C=CC(=O)CCC(=O)O + O | 9.7
trifluoromethoxy: O=C(CCO)COC(F)(F)F | C=CC(=O)COC(F)(F)F + O | 10.7
cyclobutyl: O=C(CCO)CC1CCC1 | C=CC(=O)CC1CCC1 + O | 10.4
4-methylphenyl: Cc1ccc(CC(=O)CCO)cc1 | C=CC(=O)Cc1ccc(C)cc1 + O | 11.0
fluoro: O=C(CF)CCO | C=CC(=O)CF + O | 10.8
carbamoyl: NC(=O)CC(=O)CCO | C=CC(=O)CC(N)=O + O | 10.4
chloro: O=C(CCl)CCO | C=CC(=O)CCl + O | 10.6
nitro: O=C(CCO)C[N+](=O)[O-] | C=CC(=O)C[N+](=O)[O-] + O | 10.7
isopropenyl: C=C(C)CC(=O)CCO | C=CC(=O)CC(=C)C + O | 10.8
acetamido: CC(=O)NCC(=O)CCO | C=CC(=O)CNC(C)=O + O | 9.8
carboxy: O=C(O)CC(=O)CCO | C=CC(=O)CC(=O)O + O | 10.2
amino: NCC(=O)CCO | C=CC(=O)CN + O | 10.5
methoxy: COCC(=O)CCO | C=CC(=O)COC + O | 11.1
methoxycarbonyl: COC(=O)CC(=O)CCO | C=CC(=O)CC(=O)OC + O | 10.4
chloromethyl: O=C(CCO)CCCl | C=CC(=O)CCCl + O | 10.0